Conformers (computed, isolated molecules, atoms numbered as in the SMILES, hydrogens last, ±0.004 eV)

CNc1cccnc1C#Cc1ncc(CC(N)=O)cn1

conformer: shape | ΔE (eV)
1: C1-N2-C3-C4 -11°; C13-C14-C15-C16 63°; C14-C15-C16-N17 116°; C15-C16-N17-H31 -5° | 0.000
2: C1-N2-C3-C4 11°; C13-C14-C15-C16 117°; C14-C15-C16-N17 -110°; C15-C16-N17-H31 4° | 0.000
3: C1-N2-C3-C4 13°; C13-C14-C15-C16 -115°; C14-C15-C16-N17 121°; C15-C16-N17-H31 -2° | 0.000
4: C1-N2-C3-C4 -13°; C13-C14-C15-C16 60°; C14-C15-C16-N17 107°; C15-C16-N17-H31 -3° | 0.001
5: C1-N2-C3-C4 13°; C13-C14-C15-C16 -114°; C14-C15-C16-N17 133°; C15-C16-N17-H31 179° | 0.001

CNc1cccnc1CO

1: C1-N2-C3-C4 -14°; N7-C8-C9-O10 0°; C8-C9-O10-H20 0°; hydrogen bond O10-H···N7 1.96 Å | 0.000
2: C1-N2-C3-C4 11°; N7-C8-C9-O10 -123°; C8-C9-O10-H20 63°; hydrogen bond N2-H···O10 2.11 Å | 0.008
3: C1-N2-C3-C4 -11°; N7-C8-C9-O10 126°; C8-C9-O10-H20 -177°; hydrogen bond N2-H···O10 2.05 Å | 0.071

CNc1cccnc1COCn1cccc1

1: C1-N2-C3-C4 -14°; N7-C8-C9-O10 124°; C8-C9-O10-C11 -65°; C9-O10-C11-N12 88°; O10-C11-N12-C13 68°; hydrogen bond N2-H···O10 2.13 Å | 0.000
2: C1-N2-C3-C4 14°; N7-C8-C9-O10 -123°; C8-C9-O10-C11 62°; C9-O10-C11-N12 -97°; O10-C11-N12-C13 -71°; hydrogen bond N2-H···O10 2.14 Å | 0.001
3: C1-N2-C3-C4 -10°; N7-C8-C9-O10 120°; C8-C9-O10-C11 -68°; C9-O10-C11-N12 -68°; O10-C11-N12-C13 98°; hydrogen bond N2-H···O10 2.14 Å | 0.034
4: C1-N2-C3-C4 -12°; N7-C8-C9-O10 128°; C8-C9-O10-C11 -66°; C9-O10-C11-N12 156°; O10-C11-N12-C13 87°; hydrogen bond N2-H···O10 2.05 Å | 0.088
5: C1-N2-C3-C4 -12°; N7-C8-C9-O10 126°; C8-C9-O10-C11 177°; C9-O10-C11-N12 64°; O10-C11-N12-C13 -107°; hydrogen bond N2-H···O10 2.07 Å | 0.131

CNc1cccnc1CS[C@@H]1CCC[C@@H]1C(C)(C)C

1: C1-N2-C3-C4 -12°; N7-C8-C9-S10 115°; C8-C9-S10-C11 -50°; C9-S10-C11-C12 -72°; C14-C15-C16-C17 -46° | 0.000
2: C1-N2-C3-C4 -12°; N7-C8-C9-S10 110°; C8-C9-S10-C11 163°; C9-S10-C11-C12 -72°; C14-C15-C16-C17 -168° | 0.109
3: C1-N2-C3-C4 10°; N7-C8-C9-S10 -110°; C8-C9-S10-C11 53°; C9-S10-C11-C12 -164°; C14-C15-C16-C17 163° | 0.154
4: C1-N2-C3-C4 -11°; N7-C8-C9-S10 112°; C8-C9-S10-C11 -54°; C9-S10-C11-C12 -64°; C14-C15-C16-C17 162° | 0.162

CNc1cccnc1CS[C@@H]1CCC[C@H]1C(C)(C)C

1: C1-N2-C3-C4 -11°; N7-C8-C9-S10 113°; C8-C9-S10-C11 -51°; C9-S10-C11-C12 -77°; C14-C15-C16-C17 63° | 0.000
2: C1-N2-C3-C4 -10°; N7-C8-C9-S10 114°; C8-C9-S10-C11 -56°; C9-S10-C11-C12 83°; C14-C15-C16-C17 176° | 0.124
3: C1-N2-C3-C4 -12°; N7-C8-C9-S10 110°; C8-C9-S10-C11 166°; C9-S10-C11-C12 57°; C14-C15-C16-C17 -56° | 0.191
4: C1-N2-C3-C4 -12°; N7-C8-C9-S10 110°; C8-C9-S10-C11 174°; C9-S10-C11-C12 -172°; C14-C15-C16-C17 66° | 0.193
5: C1-N2-C3-C4 12°; N7-C8-C9-S10 -109°; C8-C9-S10-C11 -160°; C9-S10-C11-C12 70°; C14-C15-C16-C17 -67° | 0.212

CNc1cccnc1O[C@@H]1CCCCSC[C@H]1F

1: C1-N2-C3-C4 -17°; N7-C8-O9-C10 2°; C8-O9-C10-C11 -81° | 0.000
2: C1-N2-C3-C4 17°; N7-C8-O9-C10 1°; C8-O9-C10-C11 -83° | 0.003
3: C1-N2-C3-C4 16°; N7-C8-O9-C10 1°; C8-O9-C10-C11 -80° | 0.018
4: C1-N2-C3-C4 -17°; N7-C8-O9-C10 8°; C8-O9-C10-C11 -88° | 0.069